**Geometry (calculated, gas phase, Å, at the energy minimum)**

**COc1c(C)c(C(C)(C)C)c(Cl)c([N+](=O)[O-])c1S, C12H16ClNO3S**

34
COc1c(C)c(C(C)(C)C)c(Cl)c([N+](=O)[O-])c1S
S 3.70 -1.39 1.44
C 0.52 0.23 -2.22
C -2.26 0.48 -1.57
C -1.83 0.82 -0.14
H -1.40 2.89 -0.64
H -3.82 0.30 0.49
H -2.06 -0.56 -1.82
C -2.80 -0.00 0.73
N 1.70 0.02 3.36
C 2.45 -2.33 -1.67
H 0.14 1.22 -2.43
H -3.34 0.62 -1.62
O 1.58 -1.00 4.03
H 3.26 -2.60 -2.33
H -2.66 0.11 1.80
C 1.29 -0.06 1.95
H -2.70 -1.06 0.48
Cl -0.83 1.20 2.86
C 2.16 -0.65 1.06
H -3.08 2.57 -0.21
H -1.83 1.12 -2.32
H 1.52 0.15 -2.63
C -2.05 2.33 0.04
C 0.06 0.46 1.57
H 2.39 -3.04 -0.84
O 2.73 -1.02 -1.18
C 1.80 -0.56 -0.29
H -1.86 2.67 1.05
C 0.60 0.01 -0.72
C -0.37 0.44 0.22
H 1.50 -2.34 -2.22
H -0.12 -0.49 -2.73
O 2.16 1.07 3.75
H 3.43 -1.61 2.74

Rotational constants (GHz): 0.433, 0.337, 0.208

**COc1c(C)c([Si](C)(C)C)n(C=O)c1NN, C10H19N3O2Si**

35
COc1c(C)c([Si](C)(C)C)n(C=O)c1NN
H -0.17 0.62 -2.82
H -1.96 -2.71 1.33
C 1.32 0.83 1.27
H -3.53 0.14 1.11
H 3.46 -0.00 -1.73
H 4.12 -0.08 -0.08
H 1.08 -0.62 -2.74
H 4.70 1.17 -1.22
C -0.59 -0.08 2.45
H -4.35 -0.48 -0.33
H 2.95 1.43 2.18
H 1.62 3.21 2.56
C 3.84 0.59 -0.90
N 0.08 0.21 1.28
C 1.70 0.93 -0.04
O -1.67 -0.61 2.49
C -3.45 0.02 0.03
C 0.77 0.35 -2.35
N 1.99 1.22 2.43
H -0.03 0.23 3.34
H 1.52 1.09 -2.66
C -2.04 -1.17 -2.32
H -3.42 1.01 -0.43
C 0.68 0.36 -0.86
N 1.35 2.36 3.05
O 2.86 1.53 -0.46
Si -1.95 -0.97 -0.45
C -1.97 -2.70 0.24
C -0.34 -0.09 -0.03
H -1.11 -3.27 -0.12
H -2.17 -0.23 -2.84
H -2.93 -1.78 -2.53
H -1.18 -1.69 -2.74
H 1.70 2.41 3.99
H -2.87 -3.22 -0.10

Rotational constants (GHz): 0.653, 0.375, 0.269

**COc1c(C)cc(C(C)(C)NO)cc1C(C)(C)C/C(C=O)=N/O, C17H26N2O4**

49
COc1c(C)cc(C(C)(C)NO)cc1C(C)(C)C/C(C=O)=N/O
C -0.45 -0.72 0.62
H -1.64 -0.06 -3.03
H 0.91 1.69 -1.04
H -1.83 -1.36 3.06
C -3.20 1.09 1.50
H 2.39 2.62 -0.19
H -3.97 0.99 -1.37
H 0.26 0.35 3.80
H 2.79 -1.31 -3.71
C 0.06 -0.90 2.05
O 2.49 0.95 4.30
N 1.32 1.82 1.09
H -4.32 -0.54 -0.57
H 2.21 -0.97 1.57
H 1.76 -1.68 3.12
H -3.54 1.18 2.53
C 2.49 1.45 3.19
C -2.23 -0.24 -0.99
H 1.48 -0.94 -0.26
H 2.33 -1.94 -2.12
C 1.94 -1.51 -3.05
H 1.30 -2.25 -3.53
C 0.63 0.34 -4.10
H -0.78 1.04 2.56
H 3.36 2.01 2.81
H 2.78 0.99 -2.83
C 0.05 -0.46 -1.76
N 2.11 0.69 -2.12
H -2.43 1.83 1.30
H -3.91 -0.51 -2.28
H -0.07 -0.35 -4.58
H -1.00 -2.76 2.38
C -1.29 -0.25 -2.02
C 1.15 -0.24 -2.79
C 0.43 -0.76 -0.45
C 1.32 1.31 2.27
C -3.69 -0.07 -1.32
H -4.05 1.26 0.84
H 1.41 -2.54 1.61
H 0.14 1.29 -3.94
H -0.38 -2.00 3.85
H 1.47 0.49 -4.78
C 0.15 0.50 2.73
O 2.48 2.51 0.77
O 1.44 1.93 -1.82
C -1.79 -0.39 0.33
C 1.44 -1.56 2.08
C -0.85 -1.80 2.89
O -2.69 -0.23 1.36

Rotational constants (GHz): 0.312, 0.239, 0.172

**COc1c(C)cc(Cc2nnc(N(C)CCl)o2)cc1SCB(O)O, C14H19BClN3O4S**

43
COc1c(C)cc(Cc2nnc(N(C)CCl)o2)cc1SCB(O)O
H -0.97 -3.25 -0.73
H 5.30 -2.70 -0.98
C -1.93 0.28 1.99
H -3.11 1.09 3.59
H 2.44 -0.33 -1.97
C 5.07 -1.78 -0.43
H -4.53 2.16 0.07
N 3.70 -1.35 -0.68
C -2.07 0.83 3.37
O -2.74 2.34 1.11
H -4.62 1.80 1.81
S -2.51 1.57 -1.84
H 0.13 0.75 -1.06
H 5.19 -1.97 0.63
H 1.92 3.23 -2.39
C -4.17 2.44 1.06
H -1.02 -3.59 1.00
Cl 3.45 -2.00 -3.30
H -4.41 3.48 1.26
H 5.74 -0.99 -0.74
H -1.51 3.40 -0.66
C -1.65 -0.72 -0.61
H -1.74 0.11 4.11
O 0.76 1.37 -1.44
C -0.69 -2.87 0.25
C 3.42 -0.78 -1.95
C -2.29 1.06 0.88
C -1.31 -1.51 0.47
H -1.14 -1.61 2.61
O 1.45 -1.93 -0.47
H -1.53 -1.08 -1.62
O 1.00 3.51 -2.35
C 0.79 -2.81 0.35
C 2.74 -2.12 -0.10
C -1.44 -1.00 1.76
N 1.58 -3.45 1.13
H -1.49 1.74 3.49
B 0.20 2.56 -1.81
C -2.13 0.58 -0.42
H 4.19 -0.06 -2.20
C -1.33 2.94 -1.63
N 2.89 -3.01 0.83
H -1.61 3.67 -2.39

Rotational constants (GHz): 0.292, 0.136, 0.108